Electron affinities of radicals (calculated, gas phase, 298.15 K, ±0.5 kcal/mol)

| radical | anion | electron affinity (kcal/mol) |
| --- | --- | --- |
| CS[C](CN)C(=O)O | CS[C-](CN)C(=O)O | 43.4 |
| CSC(CN)C([O])=O | CSC(CN)C(=O)[O-] | 82.8 |